Calculated electron affinities of radicals (isolated molecules, 298.15 K, machine-learned potential, ±0.6 kcal/mol)

radical	anion	electron affinity (kcal/mol)
[O]C(=O)c1cnc(-c2ccccc2)nc1	O=C([O-])c1cnc(-c2ccccc2)nc1	94.5